# Reaction thermochemistry, computed (isolated molecules, 298.15 K, from a machine-learned potential, ±1.2 kcal/mol)

reaction	ΔH (kcal/mol)
C#CC1(NC(=O)Cn2nc(O)c(Sc3ccccc3)n2)COSC1 + chlorine, ClCl = C#CC1(NC(=O)C(Cl)n2nc(O)c(Sc3ccccc3)n2)COSC1 + hydrogen chloride, Cl	-22.5
C#CC1(NC(=O)Cn2nc(O)c(Sc3ccccc3)n2)COSC1 + chlorine, ClCl = C#CC1(NC(=O)Cn2nc(O)c(Sc3ccccc3)n2)CSOC1Cl + hydrogen chloride, Cl	-30.6
C#CC1(NC(=O)Cn2nc(O)c(Sc3ccccc3)n2)COSC1 + water, O = C#CC1(N)COSC1 + O=C(O)Cn1nc(O)c(Sc2ccccc2)n1	6.2
C#CC1(NC(=O)Cn2nc(O)c(Sc3ccccc3)n2)COSC1 + hydrogen peroxide, OO = C#CC1(NC(=O)Cn2nc(O)c(S(=O)c3ccccc3)n2)COSC1 + water, O	-46.6
C#CC1(NC(=O)NC2(OCC)CCCCC2)CNNC1 + methane, C = acetylene, C#C + CCOC1(NC(=O)NC2(C)CNNC2)CCCCC1	9.3
C#CC1(NC(=O)NC2(OCC)CCCCC2)CNNC1 + water, O = C#CC1(NC(=O)O)CNNC1 + CCOC1(N)CCCCC1	4.1
C#CC1(NC(=O)NC2(OCC)CCCCC2)CNNC1 + chlorine, ClCl = C#CC1(NC(=O)NC2(OCC)CCCCC2)CNNC1Cl + hydrogen chloride, Cl	-25.6
C#CC1(NC(=O)c2cc(C#N)n(CO)c2)CCCC1OC(F)(F)F + nitric acid, O[N+](=O)[O-] = C#CC1(NC(=O)c2cc(C#N)n(CO)c2[N+](=O)[O-])CCCC1OC(F)(F)F + water, O	-20.0
C#CC1(NC(=O)c2cc(C#N)n(CO)c2)CCCC1OC(F)(F)F + chlorine, ClCl = C#CC1(NC(=O)c2cn(CO)c(C#N)c2Cl)CCCC1OC(F)(F)F + hydrogen chloride, Cl	-26.2
C#CC1(NC(=O)c2cc(C#N)n(CO)c2)CCCC1OC(F)(F)F + nitric acid, O[N+](=O)[O-] = C#CC1(NC(=O)c2cn(CO)c(C#N)c2[N+](=O)[O-])CCCC1OC(F)(F)F + water, O	-23.4
C#CC1(NC(=O)c2cc(C#N)n(CO)c2)CCCC1OC(F)(F)F + methane, C = C#CC1(NC(=O)c2cc(C)n(CO)c2)CCCC1OC(F)(F)F + hydrogen cyanide, C#N	9.6